A distorted molecule: calculated positions (Å) and forces (eV/Å, ±0.009); atoms in the order of the SMILES, hydrogens last

C/C(=C\Oc1ccccc1)C(=O)O

Energy above the relaxed shape: 5.249 eV

{"atoms": ["C", "C", "C", "O", "C", "C", "C", "C", "C", "C", "C", "O", "O", "H", "H", "H", "H", "H", "H", "H", "H", "H", "H"],
 "positions": [[0.416, 1.057, 3.088], [0.004, 1.585, 1.638], [-0.246, 0.884, 0.63], [-0.158, -0.529, 0.708], [-0.212, -1.043, -0.641], [-0.6, -2.394, -0.62], [-0.778, -3.118, -1.835], [-0.003, -2.565, -2.819], [0.724, -1.376, -2.9], [0.516, -0.664, -1.67], [-0.125, 3.073, 1.478], [0.002, 3.885, 2.585], [-0.425, 3.497, 0.391], [-0.303, 1.134, 4.032], [1.418, 1.505, 3.365], [0.547, -0.049, 3.121], [-0.459, 1.548, -0.323], [-1.269, -2.768, 0.192], [-1.126, -4.051, -1.982], [0.11, -3.204, -3.718], [1.332, -1.045, -3.54], [1.181, 0.366, -1.63], [-0.331, 4.345, 0.614]],
 "forces": [[-0.079, -0.422, 0.795], [1.172, 3.581, 7.445], [-0.722, -2.669, -4.969], [-0.701, 2.664, -3.181], [-0.095, -3.738, 4.178], [-4.576, -1.281, -0.27], [3.359, 4.784, 2.394], [1.412, -1.355, -5.211], [-6.715, -2.637, 8.982], [4.898, 5.491, -3.781], [2.12, -2.006, 13.129], [-0.432, -3.716, -6.023], [-1.613, -1.692, -6.772], [1.08, 0.84, -2.418], [-1.328, -0.332, -0.234], [0.137, 0.702, -0.785], [0.205, -2.621, 1.358], [1.2, 0.517, -0.074], [-1.431, -2.816, 0.08], [-0.233, 0.319, 0.335], [4.353, 2.097, -5.196], [-1.954, -2.444, 0.26], [-0.058, 6.734, -0.04]]}